Geometry, computed (gas phase, Å, at the energy minimum)

**C=C[C@@H](O/C=C/[SiH3])OC(F)(F)F, C6H9F3O2Si**

Rotational constants (GHz): 1.115, 0.445, 0.358

21
C=C[C@@H](O/C=C/[SiH3])OC(F)(F)F C6H9F3O2Si
C 1.589 0.667 -2.044
C 0.321 1.055 -1.944
C -0.758 0.210 -1.337
O -0.295 -0.858 -0.568
C 0.404 -0.530 0.565
C 0.909 -1.473 1.361
Si 1.838 -1.015 2.887
O -1.569 1.103 -0.559
C -2.862 0.753 -0.411
F -3.451 1.681 0.319
F -3.018 -0.423 0.190
F -3.495 0.677 -1.587
H 1.920 -0.284 -1.651
H 2.321 1.299 -2.523
H -0.013 2.003 -2.344
H -1.377 -0.245 -2.108
H 0.498 0.530 0.760
H 0.746 -2.507 1.077
H 1.190 -1.561 4.095
H 1.880 0.458 2.978
H 3.219 -1.538 2.844

**Fc1ccccc1F, C6H4F2**

Rotational constants (GHz): 3.285, 2.241, 1.332

12
Fc1ccccc1F C6H4F2
F 2.536 0.637 0.575
C 1.267 0.342 0.282
C 0.431 1.305 -0.248
C -0.886 0.970 -0.547
C -1.351 -0.319 -0.313
C -0.504 -1.284 0.222
C 0.803 -0.944 0.516
F 1.637 -1.852 1.029
H 0.820 2.298 -0.420
H -1.545 1.718 -0.962
H -2.373 -0.578 -0.547
H -0.837 -2.293 0.414

**NCN(c1cnc(F)[nH]1)[C@@H](F)C/C=N/O, C7H11F2N5O**

Rotational constants (GHz): 1.210, 0.313, 0.267

26
NCN(c1cnc(F)[nH]1)[C@@H](F)C/C=N/O C7H11F2N5O
N -0.100 -0.684 -1.901
C 0.163 -1.096 -0.527
N -0.344 -0.091 0.390
C -1.712 -0.157 0.653
C -2.476 -0.200 1.783
N -3.829 -0.204 1.446
C -3.828 -0.186 0.159
F -4.898 -0.216 -0.611
N -2.602 -0.146 -0.407
C 0.491 0.501 1.358
F 1.051 -0.465 2.218
C 1.643 1.335 0.807
C 2.646 0.583 0.003
N 2.762 0.839 -1.240
O 3.739 0.016 -1.820
H 0.526 0.080 -2.139
H 0.107 -1.448 -2.533
H 1.217 -1.260 -0.308
H -0.359 -2.039 -0.354
H -2.154 -0.227 2.808
H -2.328 -0.153 -1.378
H -0.138 1.136 1.979
H 2.146 1.783 1.665
H 1.221 2.133 0.199
H 3.269 -0.175 0.471
H 3.785 0.344 -2.721